# Calculated tautomers (isolated molecules, 298.15 K, ±0.4 to 1 kcal/mol)

tautomer A: tautomer B; ΔH (A to B) (kcal/mol); ΔG (A to B) (kcal/mol)
CCOc1[nH]cnc1N: CCOc1nc[nH]c1N; -2.7; -3.1
CCOc1ncn[nH]1: CCOc1nc[nH]n1; 1.4; 1.6
CCOc1nnc[nH]1: CCOc1nc[nH]n1; -5.1; -4.8
CCOC1=NCC(=S)O1: CCOc1ncc(S)o1; 0.3; -0.1
CCOc1ncc2n[nH]nc2n1: CCOc1ncc2[nH]nnc2n1; 2.1; 1.9
CCOc1ncc2nnnc-2[nH]1: CCOc1ncc2[nH]nnc2n1; -8.8; -8.6
CCOc1nc2nnnc-2c[nH]1: CCOc1ncc2[nH]nnc2n1; -11.8; -11.6
CCOc1ncc2nn[nH]c2n1: CCOc1ncc2[nH]nnc2n1; 4.3; 4.3
CCOc1ncc2cc(C=C(O)c3cccs3)cc(Cl)c2n1: CCOc1ncc2cc(CC(=O)c3cccs3)cc(Cl)c2n1; -8.5; -8.5
CCOC1=NC=CC(F)C1=O: CCOc1nccc(F)c1O; -24.8; -24.3
CCOc1ncnc2c1CC(F)(C(O)=NC1=NSC(=N)C1Cl)CO2: CCOc1ncnc2c1CC(F)(C(=O)Nc1nsc(N)c1Cl)CO2; -22.8; -22.9
CCOc1ncnc2c1CC(F)(C(=O)NC1=NSC(=N)C1Cl)CO2: CCOc1ncnc2c1CC(F)(C(=O)Nc1nsc(N)c1Cl)CO2; -15.7; -16.0
CCOc1ncnc2c1CC(F)(C(O)=Nc1nsc(N)c1Cl)CO2: CCOc1ncnc2c1CC(F)(C(=O)Nc1nsc(N)c1Cl)CO2; -5.7; -5.9
CCOc1ncnc2c1CC(F)(C(O)=Nc1[nH]sc(=N)c1Cl)CO2: CCOc1ncnc2c1CC(F)(C(=O)Nc1nsc(N)c1Cl)CO2; -28.9; -28.8
CCOc1nnn[nH]1: CCOc1nn[nH]n1; -0.2; 0.0
CCOC1N=NC(=CN=O)CC1=N: CCOc1nnc(C=NO)cc1N; -60.1; -59.6
CCOC1N=NC(=C=NO)C=C1N: CCOc1nnc(C=NO)cc1N; -56.7; -55.9
CCOC1=C(N)CC(=C=NO)N=N1: CCOc1nnc(C=NO)cc1N; -58.0; -56.6
CCOC1=NNC(=CN=O)CC1=N: CCOc1nnc(C=NO)cc1N; -31.4; -31.6
CCOc1nc(F)n[nH]1: CCOc1nnc(F)[nH]1; 9.7; 9.6
CCOc1n[nH]c(F)n1: CCOc1nnc(F)[nH]1; 6.4; 6.1
CCOc1n[nH]c(F)cc1=NN: CCOc1nnc(F)cc1NN; -9.3; -9.0
CCOC1=C(N=N)C=C(F)NN1: CCOc1nnc(F)cc1NN; -36.0; -36.1
CCOc1n[nH]c(=N)s1: CCOc1nnc(N)s1; -5.7; -5.6